Calculated positions (bohr), relaxed positions (bohr), forces (hartree/bohr, ±0.00018) and work on the way back, half of force times distance (hartree), distorted molecules. Atoms in the order of the SMILES, hydrogens last

OCC/C=C\[C@H]1C[C@@H]1[SiH3]:

atom x y z x0 y0 z0 Fx Fy Fz work
O1 -1.383 5.197 0.680 -1.383 5.197 0.680 0.0001 -0.0003 -0.0002 0.0000
C2 -0.258 5.666 -1.703 -0.258 5.666 -1.703 -0.0003 0.0000 -0.0001 0.0000
C3 0.934 3.287 -2.815 0.934 3.287 -2.815 -0.0003 0.0001 -0.0003 0.0000
C4 -1.023 1.293 -3.284 -1.023 1.293 -3.284 0.0001 -0.0007 0.0011 0.0000
C5 -1.591 -0.630 -1.737 -1.591 -0.630 -1.737 0.0001 -0.0001 -0.0014 0.0000
C6 -0.365 -1.233 0.686 -0.365 -1.233 0.686 0.0020 -0.0007 0.0034 0.0000
C7 -1.910 -2.492 2.711 -1.910 -2.492 2.711 -0.0059 0.0024 -0.0028 0.0000
C8 0.071 -4.009 1.329 0.071 -4.009 1.329 -0.0182 0.0052 -0.0026 0.0000
Si9 2.805 -4.886 3.148 3.016 -4.915 2.968 0.0552 -0.0098 -0.0447 0.0100
H10 -2.506 3.782 0.470 -2.506 3.782 0.470 0.0000 0.0004 0.0001 0.0000
H11 1.183 7.097 -1.381 1.183 7.097 -1.381 -0.0002 0.0000 0.0000 0.0000
H12 -1.648 6.443 -3.027 -1.648 6.443 -3.027 0.0003 -0.0002 0.0003 0.0000
H13 1.858 3.782 -4.592 1.858 3.782 -4.592 0.0001 0.0001 0.0000 0.0000
H14 2.389 2.614 -1.525 2.389 2.614 -1.525 0.0003 -0.0002 0.0002 0.0000
H15 -2.129 1.489 -4.997 -2.129 1.489 -4.997 -0.0001 0.0000 0.0001 0.0000
H16 -3.087 -1.916 -2.300 -3.087 -1.916 -2.300 -0.0002 -0.0001 0.0000 0.0000
H17 1.050 0.085 1.347 1.050 0.085 1.347 -0.0001 0.0001 -0.0003 0.0000
H18 -1.545 -1.955 4.646 -1.545 -1.955 4.646 -0.0001 0.0001 0.0003 0.0000
H19 -3.867 -2.884 2.281 -3.867 -2.884 2.281 -0.0006 0.0006 0.0003 0.0000
H20 -0.665 -5.309 -0.072 -0.665 -5.309 -0.072 0.0014 -0.0006 0.0009 0.0000
H21 2.712 -7.322 4.351 2.712 -7.322 4.351 -0.0063 -0.0104 0.0104 0.0000
H22 3.624 -2.889 4.794 3.624 -2.889 4.794 -0.0017 0.0107 0.0128 0.0000
H23 5.136 -5.186 1.173 5.136 -5.186 1.173 -0.0255 0.0031 0.0227 0.0000

Sum of the work: 0.0100 hartree. Energy above the relaxed shape: 0.0108 hartree

COC(=O)[C@H](O)[C@H](C)O:

atom x y z x0 y0 z0 Fx Fy Fz work
C1 -1.310 5.924 -0.078 -1.508 5.711 0.010 0.0028 -0.0272 0.1553 0.0095
O2 -1.218 3.366 -0.646 -1.376 3.087 -0.658 0.0145 -0.0971 0.0046 0.0124
C3 -1.183 1.518 1.218 -1.190 1.520 1.295 0.0458 0.0728 0.1261 0.0048
O4 -1.024 2.062 3.710 -1.197 2.164 3.483 -0.0208 -0.0174 -0.1253 0.0151
C5 -0.674 -1.340 0.458 -1.003 -1.221 0.490 -0.3567 0.0813 0.2168 0.0670
O6 -0.779 -2.967 2.568 -0.777 -2.733 2.666 -0.0148 0.0616 0.0866 0.0114
C7 1.265 -1.491 -0.653 1.296 -1.642 -1.205 -0.0119 -0.1076 -0.5015 0.1464
C8 1.187 -4.481 -2.307 1.444 -4.362 -2.094 0.2702 0.0520 0.2546 0.0649
O9 3.321 -1.196 -0.104 3.502 -0.907 0.120 0.3180 0.0462 0.1923 0.0570
H10 0.612 6.405 1.490 0.176 6.253 1.050 -0.0559 -0.0047 -0.0599 0.0257
H11 -1.586 6.804 -1.821 -1.625 6.722 -1.765 -0.0014 0.0256 -0.0162 -0.0015
H12 -3.011 5.688 1.491 -3.169 6.066 1.165 0.0339 0.0407 -0.0414 0.0118
H13 -2.545 -1.362 -0.281 -2.724 -1.702 -0.553 -0.0078 -0.0274 -0.0432 0.0112
H14 -1.288 -1.628 4.148 -0.976 -1.603 4.087 0.0230 -0.0508 -0.0597 0.0048
H15 0.973 -0.445 -2.927 1.158 -0.368 -2.815 -0.0019 -0.0123 0.0607 0.0027
H16 -0.144 -4.752 -3.220 -0.200 -4.848 -3.236 -0.2255 -0.0533 -0.1605 0.0102
H17 1.434 -5.603 -0.306 1.515 -5.638 -0.481 -0.0164 0.0094 -0.0562 0.0041
H18 3.187 -4.468 -2.984 3.140 -4.623 -3.225 -0.0268 -0.0022 -0.0110 0.0021
H19 3.253 -1.770 1.729 3.519 -1.873 1.662 0.0316 0.0105 -0.0221 0.0044

Sum of the work: 0.4640 hartree. Energy above the relaxed shape: 0.4358 hartree

COC(=O)C/C(O)=C\[Si](C)(C)C:

atom x y z x0 y0 z0 Fx Fy Fz work
C1 -7.769 -0.076 -2.514 -7.822 -0.218 -2.458 -0.0621 -0.0547 -0.0446 0.0043
O2 -5.706 -0.749 -1.086 -5.538 -0.607 -1.040 0.0443 0.0090 0.0087 0.0046
C3 -3.884 -2.194 -2.239 -3.863 -2.122 -2.145 0.0198 0.1306 0.2520 0.0168
O4 -3.960 -2.983 -4.136 -4.200 -3.107 -4.185 -0.0271 -0.1023 -0.2434 0.0156
C5 -1.557 -2.367 -0.506 -1.526 -2.506 -0.566 -0.0235 -0.0456 0.0166 0.0023
C6 0.762 -2.034 -1.980 0.863 -2.198 -2.091 0.0188 -0.0550 -0.0589 0.0087
O7 1.011 -3.760 -4.358 0.962 -3.599 -4.242 -0.0423 0.0512 0.0599 0.0086
C8 2.730 -0.662 -1.314 2.831 -0.773 -1.377 0.0317 -0.0389 -0.0823 0.0064
Si9 3.200 0.888 1.492 3.125 1.233 1.485 0.0172 0.0815 0.0312 0.0133
C10 6.255 2.736 1.524 6.333 2.698 1.370 -0.0034 -0.0365 0.0258 -0.0014
C11 0.831 3.418 1.483 0.684 3.798 1.516 -0.0677 0.1006 -0.0033 0.0240
C12 2.788 -0.740 4.398 2.838 -0.658 4.463 -0.0102 0.0310 0.0564 0.0028
H13 -8.692 -2.087 -2.892 -8.770 -2.011 -2.771 0.0028 0.0445 -0.0001 0.0016
H14 -7.580 0.776 -4.530 -7.388 0.649 -4.267 0.0113 -0.0079 0.0408 0.0070
H15 -9.054 0.981 -1.278 -8.969 1.026 -1.309 0.0072 0.0004 -0.0091 0.0005
H16 -1.467 -1.016 1.144 -1.554 -1.234 1.038 -0.0134 -0.0233 -0.0186 0.0041
H17 -1.792 -4.573 -0.001 -1.611 -4.447 0.137 0.0141 0.0480 0.0034 0.0045
H18 -0.844 -3.853 -4.725 -0.752 -4.001 -4.749 0.0312 -0.0072 -0.0070 0.0021
H19 4.251 -0.768 -2.830 4.419 -0.823 -2.679 -0.0156 0.0020 0.0230 0.0004
H20 6.553 4.027 3.141 6.649 3.935 2.989 0.0009 -0.0113 -0.0113 0.0014
H21 6.557 3.567 -0.195 6.569 3.821 -0.342 -0.0091 0.0437 -0.0449 0.0088
H22 7.782 1.417 1.151 7.802 1.252 1.381 0.0113 -0.0112 0.0245 0.0039
H23 0.827 5.034 -0.115 0.876 4.994 -0.153 0.0097 -0.0460 0.0183 0.0008
H24 -1.327 3.226 1.675 -1.239 3.055 1.529 0.0270 -0.0190 -0.0098 0.0035
H25 0.826 4.953 2.999 0.907 4.990 3.183 0.0193 -0.0244 -0.0004 0.0003
H26 0.948 -1.484 4.667 0.991 -1.553 4.653 -0.0248 -0.0032 -0.0003 -0.0004
H27 3.900 -2.316 4.660 4.263 -2.146 4.522 0.0346 -0.0334 0.0064 0.0030
H28 3.083 0.611 6.121 3.113 0.550 6.112 -0.0018 -0.0224 -0.0331 0.0008

Sum of the work: 0.1481 hartree. Energy above the relaxed shape: 0.1491 hartree

CC(=O)/N=C\C=C\C(C)C:

atom x y z x0 y0 z0 Fx Fy Fz work
C1 0.406 -6.527 -4.511 0.413 -6.477 -4.530 0.0075 0.0193 -0.0147 0.0006
C2 -1.448 -4.223 -4.481 -1.390 -4.297 -4.279 0.0006 -0.0579 0.1086 0.0131
O3 -1.865 -2.635 -5.954 -1.714 -2.721 -5.902 -0.0023 0.0236 -0.0368 -0.0021
N4 -2.860 -4.405 -1.953 -2.829 -4.370 -2.048 -0.0044 -0.0026 -0.0422 0.0019
C5 -2.681 -2.611 -0.348 -2.576 -2.660 -0.364 0.0190 -0.0123 -0.0198 0.0015
C6 -0.804 -0.619 -0.618 -0.803 -0.553 -0.388 -0.0600 0.0539 0.1694 0.0212
C7 -0.639 1.054 1.568 -0.687 1.063 1.555 -0.0108 -0.0399 -0.0791 0.0006
C8 1.041 3.342 1.626 1.040 3.292 1.727 -0.0220 -0.0428 0.0618 0.0042
C9 -0.363 5.695 1.812 -0.501 5.730 1.875 -0.0191 0.0412 0.0667 0.0041
C10 2.685 2.950 3.913 2.767 3.044 4.027 0.0665 0.0594 0.0208 0.0067
H11 -0.633 -8.357 -4.586 -0.658 -8.230 -4.641 0.0078 0.0174 -0.0028 0.0011
H12 1.527 -6.098 -6.219 1.550 -6.240 -6.219 -0.0017 -0.0166 0.0048 0.0012
H13 1.765 -6.594 -2.855 1.614 -6.599 -2.863 -0.0233 0.0069 -0.0160 0.0018
H14 -3.894 -2.769 1.362 -3.802 -2.790 1.283 0.0134 0.0077 -0.0103 0.0009
H15 0.417 -0.100 -1.921 0.396 -0.307 -2.029 0.0482 0.0055 -0.0760 0.0030
H16 -1.892 0.717 3.137 -1.946 0.768 3.154 -0.0024 0.0002 0.0056 0.0001
H17 2.090 3.294 0.058 2.199 3.342 0.019 0.0447 0.0002 -0.0636 0.0037
H18 -1.695 5.956 0.426 -1.712 5.948 0.227 -0.0231 0.0079 -0.0458 0.0047
H19 0.844 7.427 2.037 0.748 7.364 1.988 -0.0100 -0.0183 -0.0038 0.0011
H20 -1.724 5.647 3.513 -1.694 5.725 3.557 0.0262 0.0007 -0.0144 0.0001
H21 3.984 1.328 3.846 3.904 1.332 3.929 -0.0115 0.0027 0.0002 0.0005
H22 1.646 3.069 5.663 1.651 2.975 5.759 -0.0087 -0.0111 0.0044 0.0007
H23 4.123 4.790 4.282 4.035 4.662 4.155 -0.0343 -0.0449 -0.0170 0.0055

Sum of the work: 0.0763 hartree. Energy above the relaxed shape: 0.0807 hartree